Proton affinities, computed (gas phase, 298.15 K, from a machine-learned potential, ±0.5 kcal/mol)

**CNC(=O)NCC(C)(C)C**

| ion formed | atom | proton affinity (kcal/mol) |
| --- | --- | --- |
| CNC(=[OH+])NCC(C)(C)C | O | 221.7 |

**CNC(=O)NCC(C)=O**

| ion formed | atom | proton affinity (kcal/mol) |
| --- | --- | --- |
| CNC(=[OH+])NCC(C)=O | O | 222.5 |